## Electron affinities of radicals (calculated, isolated molecules, 298.15 K, ±0.5 kcal/mol)

radical,anion,electron affinity (kcal/mol)
COCOS([O])(=O)=O,COCOS(=O)(=O)[O-],113.2
C[N]S(=O)(=O)CC=O,C[N-]S(=O)(=O)CC=O,75.8
CNS(=O)(=O)[CH]C=O,CNS(=O)(=O)[CH-]C=O,74.7
CSc1ccc(C[O])s1,CSc1ccc(C[O-])s1,55.3
[C]#CC(N)CF,[C-]#CC(N)CF,75.7
C#CC([NH])CF,C#CC([NH-])CF,33.7
CCCC#C[CH]C=O,CCCC#C[CH-]C=O,46.4